Effects of one substituent, calculated (isolated molecules, 298.15 K, ±0.6 kcal/mol)

Bond dissociation enthalpy:

substituent: molecule, product, bond dissociation enthalpy (kcal/mol)
methylthio: CSCCCCC=[N+]=[N-], [CH2]SC + [CH2]CCC=[N+]=[N-], 81.7
carboxy: [N-]=[N+]=CCCCCC(=O)O, [CH2]CCC=[N+]=[N-] + [CH2]C(=O)O, 86.1
bromo: [N-]=[N+]=CCCCCBr, [CH2]CCC=[N+]=[N-] + [CH2]Br, 89.8
chloro: [N-]=[N+]=CCCCCCl, [CH2]CCC=[N+]=[N-] + [CH2]Cl, 88.7
methoxycarbonyl: COC(=O)CCCCC=[N+]=[N-], [CH2]C(=O)OC + [CH2]CCC=[N+]=[N-], 85.9
H: CCCCC=[N+]=[N-], [CH3] + [CH2]CCC=[N+]=[N-], 89.4
acetoxy: CC(=O)OCCCCC=[N+]=[N-], [CH2]OC(C)=O + [CH2]CCC=[N+]=[N-], 89.9
isopropyl: CC(C)CCCCC=[N+]=[N-], [CH2]C(C)C + [CH2]CCC=[N+]=[N-], 88.9

benzyl: c1ccc(Cc2cnccn2)cc1, [c]1cnc(Cc2ccccc2)cn1 + [H], 107.8
formyl: O=Cc1cnccn1, O=Cc1cn[c]cn1 + [H], 108.0
phenyl: c1ccc(-c2cnccn2)cc1, [c]1cnc(-c2ccccc2)cn1 + [H], 108.0
methoxycarbonyl: COC(=O)c1cnccn1, COC(=O)c1cn[c]cn1 + [H], 107.8
tert-butyl: CC(C)(C)c1cnccn1, CC(C)(C)c1cn[c]cn1 + [H], 107.6
cyclopropyl: c1cnc(C2CC2)cn1, [c]1cnc(C2CC2)cn1 + [H], 108.1
amino: Nc1cnccn1, Nc1cn[c]cn1 + [H], 109.4
hydroxy: Oc1cnccn1, Oc1cn[c]cn1 + [H], 109.7
isopropyl: CC(C)c1cnccn1, CC(C)c1cn[c]cn1 + [H], 107.7
ethynyl: C#Cc1cnccn1, C#Cc1cn[c]cn1 + [H], 108.1
cyano: N#Cc1cnccn1, N#Cc1cn[c]cn1 + [H], 108.5
fluoro: Fc1cnccn1, Fc1cn[c]cn1 + [H], 109.8
bromo: Brc1cnccn1, Brc1cn[c]cn1 + [H], 108.8
carbamoyl: NC(=O)c1cnccn1, NC(=O)c1cn[c]cn1 + [H], 108.0
chloro: Clc1cnccn1, Clc1cn[c]cn1 + [H], 109.0
acetyl: CC(=O)c1cnccn1, CC(=O)c1cn[c]cn1 + [H], 107.8
acetoxy: CC(=O)Oc1cnccn1, CC(=O)Oc1cn[c]cn1 + [H], 109.0
acetamido: CC(=O)Nc1cnccn1, CC(=O)Nc1cn[c]cn1 + [H], 108.8
mercapto: Sc1cnccn1, Sc1cn[c]cn1 + [H], 108.8
vinyl: C=Cc1cnccn1, C=Cc1cn[c]cn1 + [H], 107.9

Hydrolysis of the C(=O)-N bond with O:

substituent: molecule, product, reaction enthalpy (kcal/mol)
trifluoromethyl: CN(C)CNC(=O)C(N)C(F)(F)F, CN(C)CN + NC(C(=O)O)C(F)(F)F, 8.9
cyclopropyl: CN(C)CNC(=O)C(N)C1CC1, CN(C)CN + NC(C(=O)O)C1CC1, 6.9
formyl: CN(C)CNC(=O)C(N)C=O, CN(C)CN + NC(C=O)C(=O)O, 9.4
benzyl: CN(C)CNC(=O)C(N)Cc1ccccc1, CN(C)CN + NC(Cc1ccccc1)C(=O)O, 9.3
cyano: CN(C)CNC(=O)C(N)C#N, CN(C)CN + N#CC(N)C(=O)O, 9.8
acetoxy: CC(=O)OC(N)C(=O)NCN(C)C, CC(=O)OC(N)C(=O)O + CN(C)CN, 10.0
mercapto: CN(C)CNC(=O)C(N)S, CN(C)CN + NC(S)C(=O)O, 8.0
methylsulfonyl: CN(C)CNC(=O)C(N)S(C)(=O)=O, CN(C)CN + CS(=O)(=O)C(N)C(=O)O, 11.6
methoxymethyl: COCC(N)C(=O)NCN(C)C, CN(C)CN + COCC(N)C(=O)O, 8.6
isopropyl: CC(C)C(N)C(=O)NCN(C)C, CC(C)C(N)C(=O)O + CN(C)CN, 8.3
acetyl: CC(=O)C(N)C(=O)NCN(C)C, CC(=O)C(N)C(=O)O + CN(C)CN, 8.9
tert-butyl: CN(C)CNC(=O)C(N)C(C)(C)C, CC(C)(C)C(N)C(=O)O + CN(C)CN, 7.9
bromo: CN(C)CNC(=O)C(N)Br, CN(C)CN + NC(Br)C(=O)O, 8.7
hydroxymethyl: CN(C)CNC(=O)C(N)CO, CN(C)CN + NC(CO)C(=O)O, 8.8
aminomethyl: CN(C)CNC(=O)C(N)CN, CN(C)CN + NCC(N)C(=O)O, 8.4
hydroxy: CN(C)CNC(=O)C(N)O, CN(C)CN + NC(O)C(=O)O, 10.5
nitro: CN(C)CNC(=O)C(N)[N+](=O)[O-], CN(C)CN + NC(C(=O)O)[N+](=O)[O-], 9.6
2-thienyl: CN(C)CNC(=O)C(N)c1cccs1, CN(C)CN + NC(C(=O)O)c1cccs1, 9.7
methoxy: COC(N)C(=O)NCN(C)C, CN(C)CN + COC(N)C(=O)O, 9.9
vinyl: C=CC(N)C(=O)NCN(C)C, C=CC(N)C(=O)O + CN(C)CN, 8.5